**Geometry, calculated (gas phase, Å, at the energy minimum)**

30
C10H14N4OS
H 1.4143 0.3495 -2.3572
S 0.4278 3.2962 0.9335
H 2.6811 2.1893 -1.8363
H -0.3811 -1.2961 -2.0858
H 0.1193 1.4716 -2.0402
H -1.2210 1.9725 -0.2324
C 1.9674 1.9674 -1.0406
N -2.0695 -1.8088 0.6522
N 0.0137 0.5922 0.7045
N -0.3355 -3.1147 -0.2960
H 2.5375 1.5447 -0.2111
C -0.7117 -0.8825 -1.1338
H 2.1202 4.0433 -0.4664
H -0.0665 0.5805 2.7506
C 1.3430 3.2958 -0.6241
H -3.0639 -2.7002 2.2218
O 0.8357 -1.0855 2.0179
C 0.4323 -0.0476 -0.5360
C -1.0750 -2.0047 -0.2176
H 1.2374 -0.7263 -0.2522
N -1.5812 -3.9558 1.5375
C 0.2815 -0.0115 1.8917
H -1.3709 1.9116 1.5157
C -0.6590 1.8652 0.6934
H -0.0441 -4.9506 0.5880
H -1.5820 -0.2464 -1.2956
C -0.6301 -4.0414 0.6081
C 0.9553 0.9465 -1.5681
C -2.2677 -2.8184 1.4984
H 0.6927 3.6640 -1.4196

Structure: O=CN1CSCCC[C@@H]1Cc1ncncn1